**Conformers of CC#CCC(=N)c1ccc(OC)cc1, computed (gas phase, atoms numbered as in the SMILES, hydrogens last, ±0.4 kJ/mol)**

conformer: shape, relative energy (kJ/mol)
1: C3-C4-C5-N6 0°; C4-C5-C7-C8 179°; C9-C10-O11-C12 -1°, 0.00
2: C3-C4-C5-N6 0°; C4-C5-C7-C8 -178°; C9-C10-O11-C12 0°, 0.02
3: C3-C4-C5-N6 -111°; C4-C5-C7-C8 -1°; C9-C10-O11-C12 -1°, 7.96
4: C3-C4-C5-N6 -111°; C4-C5-C7-C8 178°; C9-C10-O11-C12 0°, 8.12
5: C3-C4-C5-N6 -111°; C4-C5-C7-C8 -2°; C9-C10-O11-C12 179°, 8.19